Distorted molecules, calculated positions (Å) and forces (kcal/mol/Å, ±0.2). Atoms in the order of the SMILES, hydrogens last

CC(=O)[C@@H](C=O)/C=C/CN:

Energy above the relaxed shape: 12.3 kcal/mol

atom x y z Fx Fy Fz
C1 0.379 -2.863 0.187 10.6 -2.4 -63.6
C2 -0.364 -1.778 0.826 -15.5 27.9 18.2
O3 -0.393 -1.607 2.032 2.1 -3.4 -8.9
C4 -1.125 -0.828 -0.106 -8.3 -28.2 -12.0
C5 -2.343 -0.286 0.552 -78.2 14.7 3.6
O6 -3.489 -0.294 0.050 67.4 -2.3 22.8
C7 -0.287 0.313 -0.524 67.6 40.3 31.7
C8 0.681 0.886 0.299 -62.0 -32.7 -21.7
C9 1.449 2.097 -0.098 47.6 -1.4 34.8
N10 1.124 2.665 -1.392 56.3 -21.2 -0.4
H11 -0.361 -3.546 -0.296 14.0 8.4 8.0
H12 0.978 -3.379 0.890 11.6 -12.5 14.0
H13 1.041 -2.456 -0.673 -24.9 -13.5 31.7
H14 -1.459 -1.387 -0.991 2.4 2.7 3.9
H15 -2.197 0.179 1.564 1.3 -7.3 -16.2
H16 -0.376 0.732 -1.517 -6.4 -2.9 -1.5
H17 0.765 0.473 1.334 6.5 13.4 -22.0
H18 2.550 1.788 -0.053 -28.6 11.1 -9.3
H19 1.383 2.814 0.767 -3.0 -7.3 -15.6
H20 1.799 3.394 -1.624 -6.5 -9.2 2.2
H21 0.264 3.091 -1.333 -54.1 25.9 0.3

COC(=O)C(=O)Cc1ccc(C)cc1:

Energy above the relaxed shape: 161.8 kcal/mol

atom x y z Fx Fy Fz
C1 1.825 1.636 3.314 14.4 18.5 56.7
O2 2.293 0.643 2.422 -80.9 -59.3 -9.7
C3 1.272 -0.348 2.293 -45.6 72.7 76.3
O4 0.190 -0.336 2.917 68.8 5.4 -33.8
C5 1.565 -1.381 1.366 60.9 -98.6 -134.3
O6 2.710 -1.670 1.014 4.4 24.8 36.8
C7 0.550 -2.217 0.465 -101.7 106.5 159.7
C8 -0.255 -1.189 -0.308 109.6 -42.5 -102.5
C9 0.304 -0.928 -1.706 309.5 -429.7 455.8
C10 -0.217 -0.250 -2.395 -176.7 386.8 -489.5
C11 -1.301 0.522 -2.219 -125.5 21.1 55.8
C12 -1.989 1.453 -3.070 -33.3 96.1 -91.7
C13 -1.996 0.294 -1.080 -7.9 21.1 85.1
C14 -1.278 -0.435 -0.031 -115.4 -8.5 35.9
H15 2.711 2.259 3.375 -13.5 24.8 -12.2
H16 1.809 1.302 4.370 -4.5 -16.5 -11.5
H17 0.796 2.086 3.221 31.0 -8.4 -22.6
H18 0.978 -3.070 0.090 25.3 -32.2 -31.1
H19 -0.154 -2.469 1.391 17.6 -10.2 -45.9
H20 1.284 -1.475 -1.882 -31.2 16.7 -1.5
H21 0.296 0.013 -3.387 -14.1 -12.6 21.1
H22 -2.605 2.380 -2.571 43.1 -55.9 -15.9
H23 -1.262 1.937 -3.796 -13.2 -3.9 20.3
H24 -2.759 1.103 -3.837 20.1 -9.7 27.8
H25 -2.995 0.845 -0.773 52.1 -28.1 -19.8
H26 -1.825 -0.741 0.889 6.9 21.7 -9.1

C=CC(=S)Cc1ccc(C(F)(F)F)cc1:

Energy above the relaxed shape: 102.1 kcal/mol

atom x y z Fx Fy Fz
C1 -0.523 -1.838 2.558 -85.0 -77.8 -91.6
C2 -1.404 -2.402 1.602 89.8 -79.8 110.3
C3 -2.192 -1.825 0.664 0.7 92.7 -55.6
S4 -3.052 -2.529 -0.487 -22.7 -35.5 -15.7
C5 -2.051 -0.324 0.497 -69.3 75.3 95.2
C6 -0.776 0.346 0.105 4.5 -75.9 -95.2
C7 -0.341 -0.232 -1.244 50.5 70.6 64.4
C8 0.821 0.181 -1.832 35.6 76.8 80.8
C9 1.687 1.316 -1.060 -129.1 -73.1 -53.4
C10 2.809 1.887 -1.867 -51.2 -51.1 -51.5
F11 2.421 2.746 -2.933 18.2 -40.2 45.1
F12 3.622 0.911 -2.355 -26.4 -2.8 -28.7
F13 3.551 2.452 -1.069 80.8 106.3 75.2
C14 1.057 1.845 0.081 -19.0 -103.8 -66.4
C15 -0.082 1.309 0.761 72.9 -74.3 -185.0
H16 0.118 -2.305 3.206 25.1 -38.6 27.3
H17 -0.509 -0.863 2.558 6.8 117.9 6.6
H18 -1.425 -3.504 1.581 -0.6 10.5 1.7
H19 -2.970 0.073 -0.086 40.9 -15.1 15.3
H20 -2.257 0.149 1.641 4.2 -26.6 -59.4
H21 -0.874 -0.975 -1.709 -35.8 -35.0 -17.2
H22 1.196 -0.171 -2.749 7.4 -10.9 -21.4
H23 1.516 2.568 0.512 67.4 112.6 64.5
H24 -0.523 1.650 1.511 -65.7 78.0 154.6

[SiH3][C@@H]1N[C@H]1c1ccco1:

Energy above the relaxed shape: 7.1 kcal/mol

atom x y z Fx Fy Fz
Si1 0.612 -1.920 -2.500 39.6 4.8 -27.2
C2 -0.051 -0.599 -1.450 -22.7 9.4 6.1
N3 0.609 0.738 -1.558 -13.8 16.5 -17.4
C4 0.730 -0.021 -0.349 -10.3 18.0 42.5
C5 0.057 0.488 0.891 -24.8 1.1 -62.8
C6 0.369 0.539 2.176 67.5 -29.4 28.6
C7 -0.676 1.125 2.877 -22.2 17.0 41.7
C8 -1.605 1.442 1.973 -0.6 -7.3 -43.2
O9 -1.197 1.069 0.691 19.4 -7.5 29.7
H10 0.231 -1.732 -3.930 -1.0 -0.9 6.5
H11 2.143 -1.817 -2.434 -21.3 -3.3 0.5
H12 0.186 -3.227 -2.069 -5.5 -13.6 6.3
H13 -1.122 -0.577 -1.264 1.2 1.4 -1.1
H14 -0.111 1.470 -1.439 11.5 -13.0 -0.8
H15 1.713 -0.367 -0.159 18.0 -9.5 3.7
H16 1.304 0.162 2.621 -15.7 5.9 -9.7
H17 -0.744 1.294 3.951 1.0 -1.4 -11.7
H18 -2.567 1.857 1.959 -20.2 11.9 8.5

C=C(C)[C@@H]1NC(=O)[C@@H]1c1ccncc1:

Energy above the relaxed shape: 12.3 kcal/mol

atom x y z Fx Fy Fz
C1 1.535 -0.876 1.829 10.4 12.1 -62.9
C2 1.633 -0.518 0.506 -4.0 -5.5 66.2
C3 1.811 -1.493 -0.572 2.9 -6.4 -37.5
C4 1.560 0.902 0.079 -58.4 3.3 39.2
N5 1.366 1.917 1.142 -7.7 -17.4 -25.0
C6 0.160 2.389 0.691 8.5 -2.8 5.7
O7 -0.573 3.250 1.095 -0.4 -0.7 -2.4
C8 0.160 1.389 -0.471 -14.2 13.4 -46.7
C9 -0.998 0.422 -0.537 2.5 18.3 28.3
C10 -1.485 -0.078 -1.719 27.2 6.0 -68.6
C11 -2.497 -1.007 -1.758 -18.6 -2.3 -4.3
N12 -3.126 -1.390 -0.633 -19.9 -33.5 -46.2
C13 -2.725 -0.919 0.488 36.4 40.0 62.3
C14 -1.667 0.040 0.613 -19.0 -33.1 -23.5
H15 1.415 -0.136 2.577 -2.8 10.2 14.0
H16 1.664 -1.900 2.093 -2.7 -11.9 6.1
H17 1.919 -2.518 -0.235 -3.4 -1.2 4.8
H18 2.726 -1.259 -1.147 -7.7 -1.0 2.5
H19 0.964 -1.444 -1.300 13.0 -1.9 11.8
H20 2.297 1.129 -0.599 44.5 13.8 -33.9
H21 2.003 2.274 1.801 15.1 10.4 18.2
H22 0.247 1.954 -1.478 -0.8 -21.3 35.9
H23 -0.994 0.259 -2.686 -16.1 -12.5 28.4
H24 -2.884 -1.444 -2.702 10.1 10.5 17.4
H25 -3.190 -1.276 1.423 0.6 4.4 -14.8
H26 -1.362 0.385 1.556 4.9 8.8 25.2

O=C(Nc1ccco1)Nc1ccco1:

Energy above the relaxed shape: 166.6 kcal/mol

atom x y z Fx Fy Fz
O1 2.023 -0.110 -1.803 -110.1 25.2 95.2
C2 1.194 0.155 -0.757 306.9 92.8 -123.0
N3 1.817 1.127 0.177 22.9 -22.0 -39.1
C4 1.190 1.785 1.181 -69.0 -39.2 81.0
C5 0.720 1.377 2.533 56.9 37.4 -130.9
C6 -0.189 2.392 2.859 -1.4 -162.2 246.8
C7 -0.355 3.117 1.912 -68.8 255.0 -236.2
O8 0.413 2.823 0.798 -8.5 21.2 23.8
N9 0.272 -0.504 -0.316 -84.0 -195.6 -185.9
C10 -0.528 -1.540 -1.068 297.0 90.4 -184.0
C11 -0.182 -2.167 -2.394 -141.6 8.3 210.4
C12 -1.192 -3.150 -2.419 90.0 -23.4 -188.4
C13 -2.019 -2.983 -1.511 5.5 82.8 116.6
O14 -1.549 -1.870 -0.628 -226.5 -112.0 86.2
H15 2.700 1.568 -0.160 -31.6 -23.2 -3.3
H16 1.043 0.454 2.856 10.1 -32.9 35.7
H17 -0.717 2.421 3.840 11.4 5.6 -24.8
H18 -0.948 4.175 1.744 34.4 -73.1 15.3
H19 -0.143 -0.300 0.406 -117.4 71.1 225.9
H20 0.557 -1.983 -2.931 146.8 32.9 -103.3
H21 -1.369 -3.740 -3.375 5.4 9.2 41.3
H22 -2.884 -3.278 -1.238 -128.5 -48.2 40.6

C/C(Cl)=C/c1ccc(C(F)(F)F)cc1:

Energy above the relaxed shape: 66.8 kcal/mol

atom x y z Fx Fy Fz
C1 2.493 -2.490 2.407 0.4 0.2 -0.4
C2 1.399 -1.617 1.892 -2.8 1.0 1.1
Cl3 0.252 -1.171 3.118 1.3 0.1 -0.9
C4 1.313 -1.180 0.630 -9.0 -3.5 6.4
C5 0.330 -0.296 -0.006 152.6 21.5 -62.5
C6 0.782 0.547 -1.030 33.9 5.8 -15.3
C7 -0.081 1.417 -1.675 0.3 2.2 -2.5
C8 -1.425 1.443 -1.314 -17.1 26.2 -22.7
C9 -2.355 2.365 -2.043 3.8 2.3 -3.8
F10 -1.819 3.580 -2.206 -0.6 1.9 -0.3
F11 -2.645 1.906 -3.270 -0.7 -0.4 -0.2
F12 -3.516 2.524 -1.401 -0.1 -0.8 0.9
C13 -1.898 0.594 -0.322 -79.2 114.1 -95.3
C14 -0.912 -0.072 0.099 -119.6 -217.3 253.8
H15 3.190 -2.732 1.608 0.4 -0.2 -0.2
H16 2.085 -3.415 2.814 -0.3 0.5 -0.2
H17 3.032 -1.987 3.210 -0.3 -0.1 -0.2
H18 2.133 -1.491 -0.009 -2.1 1.5 -1.2
H19 1.826 0.525 -1.311 2.4 2.8 -3.8
H20 0.283 2.074 -2.451 0.0 -0.3 0.4
H21 -2.945 0.606 -0.057 6.7 -8.7 7.1
H22 -1.407 -0.931 1.089 30.0 51.3 -60.1

C#CCC[C@@](O)(C#N)CN:

Energy above the relaxed shape: 20.0 kcal/mol

atom x y z Fx Fy Fz
C1 -2.748 -0.780 1.385 104.8 157.6 -56.1
C2 -2.044 0.279 1.012 -168.4 -256.1 92.5
C3 -1.351 1.358 0.614 54.8 85.1 -30.6
C4 -0.584 1.162 -0.697 4.3 4.9 -5.0
C5 0.719 0.374 -0.598 0.9 -0.1 0.3
O6 1.322 0.430 -1.866 -0.3 0.2 0.5
C7 1.611 1.014 0.410 -0.7 -0.5 -0.9
N8 2.297 1.469 1.223 0.6 0.5 0.8
C9 0.542 -1.093 -0.189 0.0 -0.8 0.0
N10 1.825 -1.767 -0.386 0.8 0.5 0.4
H11 -3.316 -1.623 1.691 -0.5 -0.9 0.5
H12 -0.668 1.664 1.408 3.5 4.8 -0.5
H13 -2.054 2.180 0.481 1.4 5.8 -1.6
H14 -0.323 2.139 -1.103 0.3 -0.6 -0.3
H15 -1.209 0.657 -1.433 -0.7 -0.2 0.5
H16 1.945 -0.314 -1.875 -0.2 -0.1 -0.1
H17 -0.188 -1.528 -0.870 -0.1 0.0 0.1
H18 0.149 -1.160 0.825 -0.1 -0.1 0.0
H19 1.701 -2.765 -0.467 -0.1 0.1 0.0
H20 2.442 -1.601 0.400 -0.5 -0.2 -0.5